Effects of one substituent, computed (isolated molecules, 298.15 K, ±0.5 kcal/mol):

**Bond dissociation enthalpy**

| substituent | molecule | product | bond dissociation enthalpy (kcal/mol) |
| --- | --- | --- | --- |
| phenyl | CCCCCc1ccccc1 | CCCC[CH]c1ccccc1 + [H] | 88.0 |
| methylthio | CCCCCSC | CCCC[CH]SC + [H] | 92.6 |
| ethyl | CCCCCCC | CC[CH]CCCC + [H] | 98.9 |
| aminomethyl | CCCCCCN | CCCC[CH]CN + [H] | 99.3 |
| trifluoromethyl | CCCCCC(F)(F)F | CCCC[CH]C(F)(F)F + [H] | 102.0 |

| substituent | molecule | product | bond dissociation enthalpy (kcal/mol) |
| --- | --- | --- | --- |
| amino | CC(C)(C)c1cccc(NC(=O)CN)c1 | CC(C)(C)c1cccc(NC(=O)[CH]N)c1 + [H] | 83.7 |
| ethyl | CCCC(=O)Nc1cccc(C(C)(C)C)c1 | CC[CH]C(=O)Nc1cccc(C(C)(C)C)c1 + [H] | 93.7 |
| hydroxymethyl | CC(C)(C)c1cccc(NC(=O)CCO)c1 | CC(C)(C)c1cccc(NC(=O)[CH]CO)c1 + [H] | 95.5 |
| H | CC(=O)Nc1cccc(C(C)(C)C)c1 | [CH2]C(=O)Nc1cccc(C(C)(C)C)c1 + [H] | 97.8 |
| methylsulfonyl | CC(C)(C)c1cccc(NC(=O)CS(C)(=O)=O)c1 | CC(C)(C)c1cccc(NC(=O)[CH]S(C)(=O)=O)c1 + [H] | 99.3 |

**Deprotonation enthalpy**

| substituent | molecule | product | deprotonation enthalpy (kcal/mol) |
| --- | --- | --- | --- |
| methylsulfonyl | CS(=O)(=O)CNC(=O)NCC#N | CS(=O)(=O)CNC(=O)N[CH-]C#N | 345.3 |
| cyano | N#CCNC(=O)NCC#N | N#C[CH-]NC(=O)NCC#N | 346.8 |
| carbamoyl | N#CCNC(=O)NCC(N)=O | N#C[CH-]NC(=O)NCC(N)=O | 347.5 |
| hydroxymethyl | N#CCNC(=O)NCCO | N#C[CH-]NC(=O)NCCO | 348.9 |
| cyclopropyl | N#CCNC(=O)NCC1CC1 | N#C[CH-]NC(=O)NCC1CC1 | 355.4 |